Geometry, calculated (gas phase, Å, at the energy minimum)

44
C16H22FN3O2
F 4.4256 -2.1113 1.8818
C -2.7137 0.7519 -0.6038
H 1.2779 0.9709 1.0342
H -0.7432 3.2945 -1.1731
N 2.5121 -1.3076 0.1405
C -0.6804 -0.0073 -1.6126
H -2.6019 0.4398 -3.3975
C 0.2550 -0.9898 -0.8838
H -0.1752 -0.6694 1.3214
H -1.4062 -1.5645 0.4282
C -0.6265 0.9724 -2.7524
H -0.0233 1.8483 -2.5278
C -2.1202 1.3071 -2.9277
H -2.1696 3.2914 -0.1505
C 0.8681 1.8432 0.5238
H 0.0744 -4.6482 1.6722
N 1.1324 -3.0706 0.8975
C 3.2721 -2.7947 1.8432
C 3.0562 -3.8788 2.6497
H -3.2960 1.2406 0.1755
H 3.4650 -0.9748 0.1256
H -0.8727 0.9061 2.4369
O -2.8151 1.6341 -1.7257
C -1.1927 1.7921 1.8899
H -0.8166 2.6637 2.4270
C 1.7187 -0.6842 -0.8319
C -0.6596 1.8149 0.4482
H -2.2811 1.8334 1.9205
H 1.3236 1.9172 -0.4608
H 1.1721 2.7180 1.1004
H -2.2706 2.1712 -3.5716
H -1.4698 -0.7071 -1.9192
H -0.6513 3.9552 0.4559
H 3.8172 -4.2075 3.3444
H -0.2554 0.5328 -3.6794
C 1.0110 -4.1108 1.7288
C -0.6706 -0.7647 0.3599
N 1.8996 -4.5596 2.6026
H 0.1943 -2.0086 -1.2685
C -1.2359 0.5491 -0.2781
C 2.2703 -2.3905 0.9508
C -1.0909 3.1616 -0.1515
O 2.2742 0.0553 -1.6133
H -3.1815 -0.2149 -0.8296

Structure: CC(C)(C)[C@@]12COCC[C@H]1[C@@H](C(=O)Nc1ncncc1F)C2

44
C16H22FN3O2
H 0.4096 3.2616 2.6044
C 2.6923 2.3454 0.5074
H -0.1127 -3.0609 -2.8925
H -1.1354 1.3209 0.9112
N 2.2830 4.0955 2.5940
N 2.9588 1.4931 -0.5367
C -0.5673 -1.3384 -0.0351
C -0.6983 -2.8484 -0.1939
C 0.0539 -0.8914 -1.3790
C -1.9488 0.8218 0.3843
H -2.8859 1.1734 0.8182
H -1.8245 -2.8679 -3.3096
H 4.2495 4.7359 2.3218
H 1.5267 -1.3269 0.6858
H 0.5502 -0.1109 1.5443
N 1.5147 2.3794 1.1180
C 0.6782 -0.6451 0.6088
H 0.2981 -3.2954 -0.2997
H -4.0261 -0.7629 0.3667
H -1.7508 -0.5004 -2.5348
F 4.8986 3.1749 0.3132
H -3.2828 -2.3256 0.0216
C -3.1780 -1.2528 -0.1157
H 3.8826 1.5665 -0.9363
O -1.4903 -3.1168 -1.3540
O 2.6978 -0.0825 -2.0957
H 0.2601 1.1733 -0.5547
C 1.3782 3.2514 2.1231
C 3.7105 3.2091 0.9350
C -1.8908 -0.7047 0.5186
H -1.1448 -0.6152 2.5820
H 0.8636 -1.6148 -1.5379
C 2.1840 0.5168 -1.1759
C -1.9737 -1.0380 2.0164
H -0.3059 -0.7818 -3.5191
C -0.8173 -1.0570 -2.5951
C 0.7999 0.2440 -0.6778
H -2.8970 -0.6286 2.4283
C 3.4749 4.0651 1.9759
H -3.2396 -1.0514 -1.1823
H -1.9878 -2.1141 2.1884
C -1.0533 -2.5784 -2.5989
H -1.2196 -3.3545 0.6172
H -1.9343 1.1367 -0.6599

Structure: CC(C)(C)[C@@]12COCC[C@H]1[C@H](C(=O)Nc1ncncc1F)C2

41
C13H24N2OS
H -2.1302 -1.7176 2.6695
C -2.3872 -0.5051 1.0246
H 1.0911 -2.4807 0.2528
H -3.6418 -0.8961 2.5662
H -0.7611 0.6582 -3.1769
H 0.0588 3.0186 2.2183
H -1.4861 1.2662 -0.8821
H 2.4945 0.5036 -1.3352
H -0.5483 -2.4774 -0.9932
S 0.1819 3.5011 -0.0733
C 2.5279 0.5685 -0.2479
H -1.6998 -1.6576 -2.9216
C 1.6618 -1.6961 -0.2404
C -1.6213 -0.9765 -2.0727
H 1.4720 2.2341 1.5391
H 1.4448 -1.7201 -1.3051
C 1.4371 -0.3098 0.3900
C -0.0505 0.2477 0.2399
C 0.4153 2.4182 1.3829
C 0.2766 2.2721 -1.4022
H 1.8529 0.4550 2.4137
H 2.7165 -1.9462 -0.1192
C 1.7737 -0.4868 1.8797
H 0.4372 -0.4242 -2.5014
N -2.7890 -1.1941 2.1266
C -1.3672 -1.7883 -0.8084
N -0.3212 1.1775 1.3675
C -0.4508 0.9697 -1.0787
H -0.5989 -1.6092 1.1876
H 2.4883 1.6172 0.0288
C -1.0478 -0.9431 0.4498
H -1.3020 1.4305 1.3081
H -2.2395 -2.4068 -0.5846
H 2.7309 -1.0046 1.9597
H 1.0247 -1.0869 2.3951
H -0.2470 2.7426 -2.2353
O -3.1026 0.3393 0.5093
H 3.4983 0.1809 0.0665
H 1.3046 2.1221 -1.7137
C -0.5230 0.0545 -2.2980
H -2.5735 -0.4508 -1.9859

Structure: CC(C)(C)[C@@]12NCSC[C@H]1CCC[C@@H]2C(N)=O

36
C11H20O4S
C -0.0288 0.2199 -0.0658
H -3.4122 -0.6212 0.2810
C -0.5609 1.7113 -1.7761
C -1.2493 -1.9370 -0.2384
H 3.1570 -1.6726 -2.3407
H -2.8101 0.9714 0.6940
H -1.7477 2.4497 -0.0663
H -1.2951 0.1541 2.5148
H 1.3525 0.0690 2.7455
H -2.6561 0.3572 -0.9671
H 2.4695 1.0225 1.7462
H 1.4364 -1.1610 -2.2738
O 2.9751 0.8225 -1.0239
C 1.2404 -0.3886 0.5805
S 2.7102 -0.4597 -0.4344
O 3.7210 -1.0752 0.3794
C 0.2554 1.6601 0.3313
C -1.2771 -0.5681 0.4569
C 1.4726 0.5813 1.7964
H -0.4473 -1.3851 2.3209
H -0.3602 -2.5150 0.0159
H 0.2185 2.1680 -2.3843
H -1.4814 1.6564 -2.3538
C -1.2908 -0.7891 1.9733
H -2.1956 -1.3403 2.2324
H 1.2159 1.8821 -0.1503
C 2.2689 -1.5827 -1.7189
H -0.4262 3.5210 -0.5592
C -0.7329 2.4847 -0.4426
H -2.1144 -2.5190 0.0800
H 1.1185 -1.4142 0.9181
H 2.0196 -2.5442 -1.2779
H -1.2884 -1.8237 -1.3204
O 0.4820 1.6249 1.7190
O -0.1296 0.3494 -1.4791
C -2.6095 0.0910 0.0872

Structure: CC(C)(C)[C@@]12OCC[C@H]1OC[C@@H]2S(C)(=O)=O